# Electron affinities of radicals (computed, gas phase, 298.15 K, ±0.02 eV)

| radical | anion | electron affinity (eV) |
| --- | --- | --- |
| [CH2]C(=O)c1nc(C2CC2)cs1 | [CH2-]C(=O)c1nc(C2CC2)cs1 | 2.269 |
| [CH2]C(=O)OCNCC(C)(C)C | [CH2-]C(=O)OCNCC(C)(C)C | 1.931 |